Calculated enthalpies of isomers (gas phase, 298.15 K):

**C4H11N6OP (±2 kJ/mol)**

isomer: ΔH relative to the lowest isomer listed (kJ/mol)
- CP(C)N(N)[C@@H](N)c1nnon1: 73
- CP(C)[C@@H](NN)Oc1nn[nH]n1: 0
- CNC[P@@](C)ONc1nn[nH]n1: 42

**C7H13NO3 (±0.9 kJ/mol)**

- CC(=O)OC/C(=N\O)C(C)C: 0
- CC(=O)OC/C(=N/O)C(C)C: 0